Isomers of C7H10S2, computed (gas phase, 298.15 K, ±1.7 kJ/mol)

isomer: enthalpy above the lowest of these (kJ/mol)
CS/C=C/C=C/C=C\S: 126.3
C#CCSSCCC=C: 211.7
CCSCc1cccs1: 4.2
CCc1cscc1SC: 0.0